Computed conformers (gas phase, atoms numbered as in the SMILES, hydrogens last, machine-learned potential, ±0.4 kJ/mol):

**FCBCBr**

conformer  shape                                relative energy (kJ/mol)
1          F1-C2-B3-C4 -2°; C2-B3-C4-Br5 94°    0.0
2          F1-C2-B3-C4 -166°; C2-B3-C4-Br5 97°  8.4
3          F1-C2-B3-C4 0°; C2-B3-C4-Br5 180°    15.2

**CS(=O)(=O)CNC(=O)[C@@H](S)CC(F)(F)F**

conformer  shape                                                                                      relative energy (kJ/mol)
1          C1-S2-C5-N6 -65°; S2-C5-N6-C7 100°; C5-N6-C7-O8 7°; N6-C7-C9-S10 103°; C7-C9-S10-H23 57°   0.0
2          C1-S2-C5-N6 71°; S2-C5-N6-C7 -105°; C5-N6-C7-O8 1°; N6-C7-C9-S10 98°; C7-C9-S10-H23 54°    1.0
3          C1-S2-C5-N6 -81°; S2-C5-N6-C7 85°; C5-N6-C7-O8 17°; N6-C7-C9-S10 89°; C7-C9-S10-H23 -53°   4.2
4          C1-S2-C5-N6 -75°; S2-C5-N6-C7 92°; C5-N6-C7-O8 5°; N6-C7-C9-S10 30°; C7-C9-S10-H23 61°     8.0
5          C1-S2-C5-N6 69°; S2-C5-N6-C7 -96°; C5-N6-C7-O8 -3°; N6-C7-C9-S10 41°; C7-C9-S10-H23 -164°  8.8